Calculated proton affinity by substituent (isolated molecules, 298.15 K, ±0.5 kcal/mol)

substituent,molecule,product,proton affinity (kcal/mol)
ethyl,CCC(O)(C#N)C[Si](C)(C)C,CCC(O)(C#[NH+])C[Si](C)(C)C,193.8
H,C[Si](C)(C)CC(O)C#N,C[Si](C)(C)CC(O)C#[NH+],191.0
4-nitrophenyl,C[Si](C)(C)CC(O)(C#N)c1ccc([N+](=O)[O-])cc1,C[Si](C)(C)CC(O)(C#[NH+])c1ccc([N+](=O)[O-])cc1,187.6
methoxymethyl,COCC(O)(C#N)C[Si](C)(C)C,COCC(O)(C#[NH+])C[Si](C)(C)C,196.0
acetoxy,CC(=O)OC(O)(C#N)C[Si](C)(C)C,CC(=O)OC(O)(C#[NH+])C[Si](C)(C)C,192.7
fluoromethyl,C[Si](C)(C)CC(O)(C#N)CF,C[Si](C)(C)CC(O)(C#[NH+])CF,190.2
allyl,C=CCC(O)(C#N)C[Si](C)(C)C,C=CCC(O)(C#[NH+])C[Si](C)(C)C,194.6

substituent,molecule,product,proton affinity (kcal/mol)
dimethylamino,COC1CCN(N(C)C)C(=O)C1,COC1CCN(N(C)C)C(=[OH+])C1,230.4
chloro,COC1CCN(Cl)C(=O)C1,COC1CCN(Cl)C(=[OH+])C1,214.5
methoxy,COC1CCN(OC)C(=O)C1,COC1CCN(OC)C(=[OH+])C1,222.4
mercapto,COC1CCN(S)C(=O)C1,COC1CCN(S)C(=[OH+])C1,216.4
amino,COC1CCN(N)C(=O)C1,COC1CCN(N)C(=[OH+])C1,224.0
nitro,COC1CCN([N+](=O)[O-])C(=O)C1,COC1CCN([N+](=O)[O-])C(=[OH+])C1,208.3
hydroxy,COC1CCN(O)C(=O)C1,COC1CCN(O)C(=[OH+])C1,215.4
methylsulfonyl,COC1CCN(S(C)(=O)=O)C(=O)C1,COC1CCN(S(C)(=O)=O)C(=[OH+])C1,214.2
methylthio,COC1CCN(SC)C(=O)C1,COC1CCN(SC)C(=[OH+])C1,222.6
phenyl,COC1CCN(c2ccccc2)C(=O)C1,COC1CCN(c2ccccc2)C(=[OH+])C1,227.3
carbamoyl,COC1CCN(C(N)=O)C(=O)C1,COC1CCN(C(N)=O)C(=[OH+])C1,217.5
methoxycarbonyl,COC(=O)N1CCC(OC)CC1=O,COC(=O)N1CCC(OC)CC1=[OH+],224.5